**Geometry, computed (gas phase, Å, at the energy minimum)**

17
C6H6ClNO2S
H 0.4712 -2.2813 -2.5196
C -1.8438 0.4432 1.0757
C 0.3723 0.7736 2.0044
C 0.9315 0.4907 0.7661
Cl -1.7080 1.0968 3.6857
S 0.8127 -0.1835 -1.8737
N 1.0379 -1.8103 -1.8301
O 2.1057 0.4194 -1.9063
O -0.1810 0.0801 -2.8634
C 0.1012 0.1802 -0.3046
C -1.2814 0.1617 -0.1615
H 0.9947 1.0233 2.8501
H -2.9146 0.4406 1.2118
C -1.0098 0.7425 2.1462
H -1.9067 -0.0544 -1.0150
H 2.0013 0.5263 0.6232
H 2.0168 -2.0489 -1.8889

Structure: NS(=O)(=O)c1ccc(Cl)cc1

14
C4H4ClNO2S2
O 2.2367 1.2915 -0.5599
N 0.4378 1.3441 -2.2134
C 0.6244 -0.9239 0.6281
H -0.5363 1.5189 -2.4102
H 1.6561 -1.1636 0.4230
S -1.5845 0.3944 0.7447
O 0.2336 2.7632 -0.2410
C 0.0585 0.2641 0.2575
C -1.5172 -1.1788 1.4302
Cl -2.8962 -1.8380 2.1911
H -0.0595 -2.7426 1.7064
S 0.8395 1.5409 -0.6452
C -0.2895 -1.7657 1.3130
H 0.7966 0.4953 -2.6242

Structure: NS(=O)(=O)c1ccc(Cl)s1

32
C13H12N4O2S
N 0.5911 0.1375 0.1027
H 5.8551 -1.2292 0.4253
H -5.9757 -2.2648 1.3639
H -0.8679 0.1057 2.2443
C 1.1253 0.9088 -0.7637
C -0.8115 0.0184 0.1081
H 2.5823 2.4744 -2.4687
C -3.5651 -0.2528 0.2295
H -1.0449 -0.1635 -2.0215
S -5.3145 -0.4271 0.3082
C 3.7619 -0.6238 1.0323
H -3.5188 -0.3717 -1.9080
C 3.1935 1.8867 -1.7940
C -2.8378 -0.1103 1.4081
C 4.8487 0.5954 -0.3016
H 3.4230 -1.6363 0.8263
N 5.3882 1.3980 -1.1921
C 5.2988 -0.3651 0.7806
H 5.8272 0.0936 1.6128
H -3.3544 -0.0860 2.3564
H 3.3954 -0.3161 2.0089
C 2.5774 1.0327 -0.8527
C -2.9320 -0.2658 -1.0072
H -6.0300 -2.4370 -0.3115
O -5.8390 -0.0602 -0.9677
N -5.5406 -2.0465 0.4799
C 3.4947 0.3653 -0.0778
C -1.4589 0.0062 1.3454
H 0.5288 1.5092 -1.4570
N 4.5024 2.0660 -1.9622
C -1.5518 -0.1297 -1.0671
O -5.7510 0.1877 1.5203

Structure: NS(=O)(=O)c1ccc(/N=C/c2cnnc3c2CC3)cc1

29
C9H9N5O4S2
H 0.2929 -0.3317 3.8236
H -1.5991 -0.3217 0.8974
C 2.1728 0.2254 0.3782
H 3.2370 0.3665 0.2604
N -0.8937 -0.4154 -1.5804
H -2.1104 0.3611 3.5364
H -4.1109 -1.3114 -6.2042
H -1.8635 -0.5581 -1.3360
S -1.8182 -0.8650 -5.4151
N -0.2796 0.1622 3.1484
O 2.3364 -0.2813 4.0855
C 0.0058 -0.1821 -0.5325
O 4.0585 0.5621 2.4917
C -1.8694 -0.7449 -3.7085
H 3.1086 2.7475 3.2414
N -3.0517 -0.9038 -3.1866
H 2.0712 2.1404 4.4289
O -1.5868 -0.3787 3.2196
C -0.6361 -0.4776 -2.9112
C 1.6404 0.2665 1.6594
N 2.3673 2.1010 3.4656
O 0.4389 -0.3414 -3.4622
N -4.0118 -1.1367 -4.1259
C 0.2609 0.0673 1.8596
C -0.5429 -0.1535 0.7508
H 1.7908 -0.0278 -1.7234
S 2.7267 0.5706 3.0000
C 1.3723 0.0035 -0.7330
C -3.5061 -1.1429 -5.3281

Structure: NS(=O)(=O)c1ccc(NC(=O)c2nncs2)cc1NO